# Computed conformers (isolated molecules, atoms numbered as in the SMILES, hydrogens last, machine-learned potential, ±0.4 kJ/mol)

## c1cc(/N=N/[C@@H]2CCCC[C@@H]3CCNC[C@@]34CCCN[C@@H]24)n[nH]1

| conformer | shape | energy above the lowest (kJ/mol) |
| --- | --- | --- |
| 1 | C2-C3-N4-N5 -1°; N4-N5-C6-C7 -103°; C10 on C11 axial; C17 on C16 axial; C21 on C16 equatorial; C15 on C16 axial; C11 on C16 equatorial; C6 on C21 axial | 0.00 |
| 2 | C2-C3-N4-N5 1°; N4-N5-C6-C7 100°; C10 on C11 axial; C17 on C16 axial; C21 on C16 equatorial; C15 on C16 axial; C11 on C16 equatorial; C6 on C21 axial | 8.78 |
| 3 | C2-C3-N4-N5 0°; N4-N5-C6-C7 -110°; C10 on C11 equatorial; C17 on C16 equatorial; C21 on C16 axial; C15 on C16 axial; C11 on C16 equatorial; C6 on C21 axial | 11.24 |

## c1cc(/N=N/[C@@H]2CCCC[C@@H]3CCNC[C@]34CCCN[C@H]24)n[nH]1

| conformer | shape | energy above the lowest (kJ/mol) |
| --- | --- | --- |
| 1 | C2-C3-N4-N5 -1°; N4-N5-C6-C7 -117° | 0.00 |
| 2 | C2-C3-N4-N5 1°; N4-N5-C6-C7 44°; hydrogen bond N20-H···N4 2.26 Å | 1.51 |
| 3 | C2-C3-N4-N5 -163°; N4-N5-C6-C7 42°; hydrogen bond N20-H···N4 2.29 Å | 15.29 |
| 4 | C2-C3-N4-N5 -2°; N4-N5-C6-C7 -113°; C10 on C11 equatorial; C17 on C16 axial; C21 on C16 equatorial; C15 on C16 axial; C11 on C16 equatorial; C6 on C21 axial | 15.68 |
| 5 | C2-C3-N4-N5 1°; N4-N5-C6-C7 -102°; C10 on C11 equatorial; C17 on C16 axial; C21 on C16 equatorial; C15 on C16 axial; C11 on C16 equatorial; C6 on C21 axial | 15.89 |

## c1cc(/N=N/[C@@H]2CCCC[C@H]3CCNC[C@@]34CCCN[C@@H]24)n[nH]1

| conformer | shape | energy above the lowest (kJ/mol) |
| --- | --- | --- |
| 1 | C2-C3-N4-N5 -2°; N4-N5-C6-C7 -112°; C10 on C11 equatorial; C17 on C16 axial; C21 on C16 equatorial; C15 on C16 axial; C11 on C16 equatorial; C6 on C21 axial | 0.00 |
| 2 | C2-C3-N4-N5 170°; N4-N5-C6-C7 -111°; C10 on C11 equatorial; C17 on C16 axial; C21 on C16 equatorial; C15 on C16 axial; C11 on C16 equatorial; C6 on C21 axial | 10.27 |
| 3 | C2-C3-N4-N5 2°; N4-N5-C6-C7 -107°; C10 on C11 equatorial; C17 on C16 axial; C21 on C16 equatorial; C15 on C16 axial; C11 on C16 equatorial; C6 on C21 axial | 11.26 |
| 4 | C2-C3-N4-N5 3°; N4-N5-C6-C7 75°; C10 on C11 equatorial; C17 on C16 axial; C21 on C16 equatorial; C15 on C16 axial; C11 on C16 equatorial; C6 on C21 axial; hydrogen bond N20-H···N4 2.21 Å | 14.11 |